Vibrations, computed (gas phase, harmonic)

**CC(C)/C=C(/O)CCN, C7H15NO**

Harmonic vibrations (cm^-1): 23, 53, 124, 148, 208, 232, 248, 257, 285, 321, 381, 444, 446, 482, 513, 629, 761, 788, 861, 869, 879, 920, 926, 969, 974, 990, 1022, 1092, 1137, 1143, 1164, 1205, 1237, 1296, 1309, 1328, 1339, 1363, 1387, 1398, 1416, 1419, 1474, 1489, 1492, 1496, 1508, 1516, 1519, 1656, 1755, 3013, 3019, 3025, 3028, 3049, 3090, 3096, 3103, 3111, 3115, 3125, 3137, 3507, 3534, 3596
Zero-point energy: 136.4 kcal/mol
Entropy at 298.15 K (vibrations below 60 cm^-1 counted as 60): 424.8 J/(mol K)
Rotational constants (GHz): 3.197, 0.740, 0.696

**CC(C)/C=C(/O)CF, C6H11FO**

Harmonic vibrations (cm^-1): 32, 85, 133, 177, 231, 257, 274, 311, 398, 409, 451, 467, 505, 631, 837, 884, 896, 930, 973, 982, 1019, 1052, 1137, 1154, 1204, 1238, 1274, 1280, 1337, 1350, 1397, 1401, 1419, 1436, 1493, 1497, 1506, 1509, 1516, 1760, 3029, 3032, 3050, 3068, 3102, 3109, 3116, 3120, 3147, 3158, 3817
Zero-point energy: 102.3 kcal/mol
Entropy at 298.15 K (vibrations below 60 cm^-1 counted as 60): 397.7 J/(mol K)
Rotational constants (GHz): 3.436, 1.002, 0.949

**CC(C)/C=C(\O)CF, C6H11FO**

Harmonic vibrations (cm^-1): 28, 79, 125, 166, 234, 258, 272, 294, 398, 413, 424, 458, 569, 687, 836, 859, 901, 933, 975, 975, 1017, 1051, 1138, 1148, 1207, 1227, 1262, 1300, 1354, 1359, 1400, 1404, 1415, 1422, 1494, 1498, 1505, 1509, 1516, 1767, 3027, 3029, 3064, 3066, 3099, 3107, 3116, 3118, 3144, 3161, 3817
Zero-point energy: 102.4 kcal/mol
Entropy at 298.15 K (vibrations below 60 cm^-1 counted as 60): 398.9 J/(mol K)
Rotational constants (GHz): 4.243, 0.923, 0.892

**CC(C)/C=C(\O)CN, C6H13NO**

Harmonic vibrations (cm^-1): 27, 80, 133, 166, 234, 261, 281, 291, 321, 419, 429, 459, 572, 639, 678, 820, 858, 858, 887, 932, 972, 977, 994, 1063, 1134, 1138, 1177, 1207, 1227, 1303, 1318, 1356, 1380, 1398, 1410, 1418, 1420, 1493, 1497, 1501, 1508, 1516, 1658, 1769, 3024, 3026, 3032, 3066, 3078, 3094, 3103, 3114, 3116, 3154, 3516, 3609, 3687
Zero-point energy: 118.4 kcal/mol
Entropy at 298.15 K (vibrations below 60 cm^-1 counted as 60): 401.4 J/(mol K)
Rotational constants (GHz): 4.259, 0.935, 0.919

**CC(C)/C=C(/O)CS, C6H12OS**

Harmonic vibrations (cm^-1): 24, 67, 130, 179, 223, 231, 256, 277, 311, 396, 447, 475, 483, 508, 568, 719, 818, 834, 876, 892, 929, 972, 983, 1020, 1137, 1145, 1188, 1210, 1258, 1272, 1281, 1339, 1353, 1400, 1416, 1425, 1470, 1493, 1496, 1508, 1516, 1750, 2696, 3028, 3030, 3050, 3064, 3101, 3107, 3113, 3118, 3144, 3160, 3737
Zero-point energy: 106.7 kcal/mol
Entropy at 298.15 K (vibrations below 60 cm^-1 counted as 60): 413.1 J/(mol K)
Rotational constants (GHz): 2.885, 0.804, 0.727

**CC(C)/C=C(\O)Cc1ccc(C(F)(F)F)cc1, C13H15F3O**

Harmonic vibrations (cm^-1): 2, 4, 27, 32, 51, 98, 105, 181, 182, 233, 234, 264, 266, 330, 337, 392, 398, 401, 409, 416, 418, 447, 503, 581, 584, 590, 611, 646, 657, 751, 777, 819, 832, 856, 860, 878, 903, 926, 955, 973, 975, 991, 1002, 1039, 1090, 1106, 1126, 1138, 1175, 1186, 1198, 1205, 1210, 1213, 1236, 1311, 1324, 1325, 1337, 1350, 1359, 1377, 1401, 1416, 1423, 1448, 1487, 1493, 1496, 1508, 1516, 1563, 1630, 1670, 1745, 2992, 3030, 3032, 3037, 3077, 3103, 3108, 3117, 3119, 3173, 3182, 3183, 3208, 3214, 3827
Zero-point energy: 160.7 kcal/mol
Entropy at 298.15 K (vibrations below 60 cm^-1 counted as 60): 552.2 J/(mol K)
Rotational constants (GHz): 0.830, 0.201, 0.184